# Calculated electron affinities of radicals (isolated molecules, 298.15 K, machine-learned potential, ±0.6 kcal/mol)

radical: anion | electron affinity (kcal/mol)
[CH2]C(=O)c1cc(C#N)no1: [CH2-]C(=O)c1cc(C#N)no1 | 66.4
[C]#CCC(=O)c1cccc(C2CC2)c1: [C-]#CCC(=O)c1cccc(C2CC2)c1 | 78.4
C#C[CH]C(=O)c1cccc(C2CC2)c1: C#C[CH-]C(=O)c1cccc(C2CC2)c1 | 52.8